Bond lengths and angles, calculated (gas phase, atoms numbered as in the SMILES, hydrogens last)

NCCC(=S)OCc1ccc(N)cc1

bond     length (Å)
N1-C2    1.459
C2-C3    1.528
C3-C4    1.503
C4=S5    1.632
C4-O6    1.333
O6-C7    1.448
C7-C8    1.496
C8:C9    1.396
C9:C10   1.386
C10:C11  1.398
C11-N12  1.394
C11:C13  1.396
C13:C14  1.388
C14:C8   1.393

angle        value (degrees)
N1-C2-C3     110.3
C2-C3-C4     110.8
C3-C4-S5     124.3
C3-C4-O6     109.4
S5-C4-O6     126.2
C4-O6-C7     119.4
O6-C7-C8     110.2
C7-C8-C9     120.0
C7-C8-C14    121.6
C9-C8-C14    118.4
C8-C9-C10    121.1
C9-C10-C11   120.3
C10-C11-N12  120.5
C10-C11-C13  118.8

NCCOC(=S)COc1ccccc1

bond     length (Å)
N1-C2    1.459
C2-C3    1.511
C3-O4    1.436
O4-C5    1.318
C5=S6    1.629
C5-C7    1.518
C7-O8    1.406
O8-C9    1.366
C9:C10   1.392
C10:C11  1.395
C11:C12  1.386
C12:C13  1.394
C13:C14  1.385
C14:C9   1.395

angle        value (degrees)
N1-C2-C3     108.1
C2-C3-O4     106.6
C3-O4-C5     118.4
O4-C5-S6     127.0
O4-C5-C7     111.0
S6-C5-C7     122.0
C5-C7-O8     114.4
C7-O8-C9     117.1
O8-C9-C10    124.4
O8-C9-C14    115.4
C10-C9-C14   120.3
C9-C10-C11   119.2
C10-C11-C12  121.0
C11-C12-C13  119.2

NCCOC(=S)Cc1ccc(Cl)cc1

bond      length (Å)
N1-C2     1.455
C2-C3     1.514
C3-O4     1.436
O4-C5     1.328
C5=S6     1.630
C5-C7     1.509
C7-C8     1.509
C8:C9     1.393
C9:C10    1.390
C10:C11   1.388
C11-Cl12  1.731
C11:C13   1.389
C13:C14   1.390
C14:C8    1.394

angle         value (degrees)
N1-C2-C3      115.0
C2-C3-O4      106.1
C3-O4-C5      119.3
O4-C5-S6      126.0
O4-C5-C7      109.4
S6-C5-C7      124.6
C5-C7-C8      109.9
C7-C8-C9      121.0
C7-C8-C14     120.0
C9-C8-C14     118.9
C8-C9-C10     120.9
C9-C10-C11    119.1
C10-C11-Cl12  119.5
C10-C11-C13   121.1